# Computed conformers (gas phase, atoms numbered as in the SMILES, hydrogens last, ±0.1 kcal/mol)

## C=CC[C@H]1CCO1

| conformer | shape | relative energy (kcal/mol) |
| --- | --- | --- |
| 1 | C1-C2-C3-C4 119°; C2-C3-C4-C5 -49° | 0.00 |
| 2 | C1-C2-C3-C4 -115°; C2-C3-C4-C5 75° | 0.06 |
| 3 | C1-C2-C3-C4 -122°; C2-C3-C4-C5 -168° | 0.22 |
| 4 | C1-C2-C3-C4 114°; C2-C3-C4-C5 71° | 0.37 |
| 5 | C1-C2-C3-C4 -1°; C2-C3-C4-C5 75° | 0.71 |

## CC(=O)O[C@H]1CCC[C@H](C(=O)O)O1

| conformer | shape | relative energy (kcal/mol) |
| --- | --- | --- |
| 1 | C1-C2-O4-C5 -180°; C2-O4-C5-C6 170°; C8-C9-C10-O11 36°; C9-C10-O12-H25 8°; O4 on C5 equatorial; C10 on C9 axial; hydrogen bond O12-H···O3 2.00 Å; hydrogen bond O12-H···O13 2.15 Å | 0.00 |
| 2 | C1-C2-O4-C5 178°; C2-O4-C5-C6 158°; C8-C9-C10-O11 52°; C9-C10-O12-H25 1°; O4 on C5 axial; C10 on C9 equatorial; hydrogen bond O12-H···O13 1.90 Å | 0.44 |
| 3 | C1-C2-O4-C5 177°; C2-O4-C5-C6 86°; C8-C9-C10-O11 -109°; C9-C10-O12-H25 -178°; O4 on C5 axial; C10 on C9 equatorial | 2.75 |
| 4 | C1-C2-O4-C5 173°; C2-O4-C5-C6 153°; C8-C9-C10-O11 19°; C9-C10-O12-H25 -179°; O4 on C5 equatorial; C10 on C9 axial | 4.08 |
| 5 | C1-C2-O4-C5 177°; C2-O4-C5-C6 85°; C8-C9-C10-O11 -121°; C9-C10-O12-H25 179°; O4 on C5 equatorial; C10 on C9 axial | 4.34 |

## CC(=O)O[C@H]1CCC[C@@H](C(=O)O)O1

| conformer | shape | relative energy (kcal/mol) |
| --- | --- | --- |
| 1 | C1-C2-O4-C5 178°; C2-O4-C5-C6 160°; C8-C9-C10-O11 -51°; C9-C10-O12-H25 -1°; O4 on C5 equatorial; C10 on C9 equatorial; hydrogen bond O12-H···O13 1.91 Å | 0.00 |
| 2 | C1-C2-O4-C5 179°; C2-O4-C5-C6 86°; C8-C9-C10-O11 -57°; C9-C10-O12-H25 0°; O4 on C5 equatorial; C10 on C9 equatorial; hydrogen bond O12-H···O13 1.90 Å | 0.94 |
| 3 | C1-C2-O4-C5 174°; C2-O4-C5-C6 160°; C8-C9-C10-O11 109°; C9-C10-O12-H25 178°; O4 on C5 equatorial; C10 on C9 equatorial | 2.07 |
| 4 | C1-C2-O4-C5 174°; C2-O4-C5-C6 158°; C8-C9-C10-O11 -39°; C9-C10-O12-H25 178°; O4 on C5 equatorial; C10 on C9 equatorial | 2.19 |
| 5 | C1-C2-O4-C5 178°; C2-O4-C5-C6 86°; C8-C9-C10-O11 111°; C9-C10-O12-H25 178°; O4 on C5 equatorial; C10 on C9 equatorial | 3.15 |

## CS[C@H]1CCCCCC[C@H]1[Si](C)(C)C

| conformer | shape | relative energy (kcal/mol) |
| --- | --- | --- |
| 1 | C1-S2-C3-C4 59°; C9-C10-Si11-C12 177° | 0.00 |
| 2 | C1-S2-C3-C4 -70°; C9-C10-Si11-C12 53° | 0.25 |
| 3 | C1-S2-C3-C4 168°; C9-C10-Si11-C12 -146° | 0.59 |
| 4 | C1-S2-C3-C4 67°; C9-C10-Si11-C12 -73° | 0.84 |